Relaxed molecules, calculated positions (Å). Atoms in the order of the SMILES, hydrogens last

CC(=[N+]=[N-])B(O)O

C1: at (-1.067, 1.336, 0.290)
C2: at (-0.125, 0.178, 0.504)
N3: at (0.165, -0.116, 1.747)
N4: at (0.413, -0.365, 2.824)
B5: at (0.528, -0.684, -0.571)
O6: at (0.241, -0.379, -1.876)
O7: at (1.355, -1.704, -0.172)
H8: at (-0.673, 2.267, 0.695)
H9: at (-1.205, 1.465, -0.780)
H10: at (-2.046, 1.156, 0.738)
H11: at (0.661, -0.944, -2.523)
H12: at (1.752, -2.213, -0.876)

C[S@@](=O)CNC(=O)Cc1ccco1

C1: at (-1.990, -0.944, 0.861)
S2: at (-1.522, -0.129, 2.387)
O3: at (-0.146, -0.595, 2.705)
C4: at (-1.288, 1.546, 1.698)
N5: at (-0.220, 1.555, 0.748)
C6: at (-0.480, 1.632, -0.590)
O7: at (-1.577, 1.907, -1.040)
C8: at (0.723, 1.350, -1.482)
C9: at (1.237, -0.029, -1.275)
C10: at (1.094, -1.195, -1.951)
C11: at (1.748, -2.201, -1.165)
C12: at (2.230, -1.570, -0.070)
O13: at (1.936, -0.241, -0.121)
H14: at (-2.170, -1.985, 1.114)
H15: at (-2.892, -0.484, 0.461)
H16: at (-1.164, -0.874, 0.155)
H17: at (-2.206, 1.884, 1.223)
H18: at (-1.054, 2.167, 2.562)
H19: at (0.643, 1.121, 1.043)
H20: at (1.508, 2.077, -1.271)
H21: at (0.394, 1.473, -2.509)
H22: at (0.585, -1.322, -2.891)
H23: at (1.842, -3.249, -1.388)
H24: at (2.772, -1.896, 0.798)

CN(C)c1ncccc1C(C)(C)C

C1: at (1.448, 2.270, 0.758)
N2: at (0.367, 1.667, -0.018)
C3: at (-0.541, 2.702, -0.503)
C4: at (-0.341, 0.695, 0.767)
N5: at (-0.938, 1.167, 1.861)
C6: at (-1.615, 0.328, 2.643)
C7: at (-1.722, -1.023, 2.362)
C8: at (-1.097, -1.507, 1.220)
C9: at (-0.379, -0.659, 0.376)
C10: at (0.308, -1.190, -0.883)
C11: at (0.090, -2.696, -1.044)
C12: at (-0.265, -0.508, -2.131)
C13: at (1.819, -0.949, -0.810)
H14: at (1.077, 2.827, 1.624)
H15: at (2.006, 2.945, 0.109)
H16: at (2.123, 1.490, 1.108)
H17: at (0.014, 3.374, -1.157)
H18: at (-1.343, 2.243, -1.079)
H19: at (-0.986, 3.281, 0.313)
H20: at (-2.084, 0.758, 3.519)
H21: at (-2.278, -1.680, 3.014)
H22: at (-1.175, -2.558, 0.993)
H23: at (0.596, -3.027, -1.951)
H24: at (0.506, -3.260, -0.209)
H25: at (-0.967, -2.947, -1.144)
H26: at (-1.343, -0.660, -2.194)
H27: at (-0.057, 0.559, -2.119)
H28: at (0.191, -0.939, -3.024)
H29: at (2.242, -1.420, 0.079)
H30: at (2.301, -1.391, -1.685)
H31: at (2.044, 0.112, -0.792)

C#CC[C@@H](C)C=O

C1: at (0.620, -0.013, 2.593)
C2: at (-0.177, -0.060, 1.690)
C3: at (-1.102, -0.126, 0.561)
C4: at (-0.373, -0.094, -0.793)
C5: at (0.404, 1.187, -1.026)
C6: at (0.499, -1.321, -0.920)
O7: at (1.628, -1.317, -1.340)
H8: at (1.316, 0.030, 3.393)
H9: at (-1.799, 0.711, 0.612)
H10: at (-1.695, -1.039, 0.640)
H11: at (-1.147, -0.208, -1.562)
H12: at (0.905, 1.162, -1.990)
H13: at (1.163, 1.312, -0.256)
H14: at (-0.264, 2.046, -0.997)
H15: at (0.022, -2.270, -0.604)

C4 [C@@H]: H11, C5, C6 clockwise seen from C3

C=C/C=C/[C@@H](C=O)OC(C)=O

C1: at (-3.666, 1.826, 1.650)
C2: at (-2.624, 1.791, 0.811)
C3: at (-1.745, 0.643, 0.683)
C4: at (-0.696, 0.601, -0.150)
C5: at (0.163, -0.608, -0.320)
C6: at (-0.131, -1.242, -1.675)
O7: at (0.632, -1.225, -2.603)
O8: at (1.524, -0.200, -0.254)
C9: at (2.411, -1.222, -0.187)
C10: at (3.815, -0.719, -0.293)
O11: at (2.076, -2.370, -0.066)
H12: at (-3.901, 0.980, 2.281)
H13: at (-4.300, 2.696, 1.723)
H14: at (-2.405, 2.648, 0.185)
H15: at (-1.963, -0.216, 1.310)
H16: at (-0.457, 1.450, -0.779)
H17: at (-0.053, -1.352, 0.448)
H18: at (-1.134, -1.696, -1.747)
H19: at (3.937, 0.202, 0.269)
H20: at (4.018, -0.506, -1.342)
H21: at (4.498, -1.483, 0.057)

C5 [C@@H]: H17, C6, O8 clockwise seen from C4
C3=C4 E: C2 and C5 on opposite sides

OCC/C=C/[C@@H](O)CCO

O1: at (3.135, -1.517, 3.236)
C2: at (2.524, -0.670, 2.274)
C3: at (1.769, -1.555, 1.302)
C4: at (1.156, -0.758, 0.195)
C5: at (-0.155, -0.624, -0.008)
C6: at (-0.746, 0.182, -1.121)
O7: at (-1.495, -0.669, -2.003)
C8: at (-1.701, 1.252, -0.621)
C9: at (-2.358, 2.045, -1.743)
O10: at (-3.379, 1.327, -2.407)
H11: at (3.592, -0.972, 3.877)
H12: at (3.277, -0.086, 1.738)
H13: at (1.830, 0.027, 2.752)
H14: at (2.472, -2.285, 0.897)
H15: at (0.999, -2.105, 1.844)
H16: at (1.841, -0.240, -0.473)
H17: at (-0.863, -1.133, 0.639)
H18: at (0.062, 0.662, -1.685)
H19: at (-0.920, -1.385, -2.282)
H20: at (-1.133, 1.932, 0.017)
H21: at (-2.478, 0.789, -0.010)
H22: at (-2.832, 2.935, -1.333)
H23: at (-1.589, 2.377, -2.452)
H24: at (-3.007, 0.469, -2.630)

C6 [C@@H]: H18, O7, C8 clockwise seen from C5
C4=C5 E: C3 and C6 on opposite sides

CC(C)/C=C\C(=O)OCc1ccc(F)cc1

C1: at (-2.339, -0.425, -3.228)
C2: at (-1.250, -1.169, -2.460)
C3: at (-0.655, -2.291, -3.311)
C4: at (-1.823, -1.745, -1.201)
C5: at (-1.275, -1.790, 0.020)
C6: at (0.063, -1.265, 0.353)
O7: at (0.923, -0.928, -0.427)
O8: at (0.222, -1.222, 1.692)
C9: at (1.483, -0.688, 2.149)
C10: at (1.449, 0.810, 2.220)
C11: at (1.948, 1.587, 1.175)
C12: at (1.898, 2.974, 1.237)
C13: at (1.340, 3.565, 2.354)
F14: at (1.288, 4.905, 2.421)
C15: at (0.836, 2.828, 3.411)
C16: at (0.897, 1.442, 3.333)
H17: at (-3.147, -1.104, -3.509)
H18: at (-2.767, 0.379, -2.630)
H19: at (-1.933, 0.008, -4.141)
H20: at (-0.449, -0.480, -2.202)
H21: at (-1.414, -3.036, -3.558)
H22: at (0.158, -2.787, -2.782)
H23: at (-0.263, -1.887, -4.245)
H24: at (-2.815, -2.179, -1.303)
H25: at (-1.825, -2.217, 0.846)
H26: at (2.272, -1.033, 1.488)
H27: at (1.611, -1.121, 3.138)
H28: at (2.362, 1.099, 0.305)
H29: at (2.280, 3.592, 0.438)
H30: at (0.414, 3.333, 4.265)
H31: at (0.509, 0.846, 4.148)

C4=C5 Z: C2 and C6 on the same side

N[C@@H](CC=O)CC1CC1

N1: at (1.509, 1.208, 1.368)
C2: at (0.765, 0.221, 0.587)
C3: at (0.346, -0.905, 1.515)
C4: at (1.489, -1.671, 2.116)
O5: at (2.656, -1.469, 1.878)
C6: at (-0.446, 0.907, -0.035)
C7: at (-1.255, 0.024, -0.948)
C8: at (-1.971, 0.638, -2.116)
C9: at (-0.760, -0.226, -2.345)
H10: at (1.710, 2.018, 0.796)
H11: at (2.400, 0.814, 1.644)
H12: at (1.366, -0.213, -0.221)
H13: at (-0.281, -1.638, 0.999)
H14: at (-0.254, -0.507, 2.340)
H15: at (1.201, -2.476, 2.816)
H16: at (-1.071, 1.311, 0.765)
H17: at (-0.090, 1.764, -0.616)
H18: at (-1.768, -0.802, -0.475)
H19: at (-1.861, 1.703, -2.259)
H20: at (-2.935, 0.239, -2.393)
H21: at (-0.908, -1.202, -2.780)
H22: at (0.157, 0.266, -2.636)

C2 [C@@H]: H12, C3, C6 clockwise seen from N1